Reaction thermochemistry (computed, isolated molecules, 298.15 K, ±0.04 eV)

reaction	type	ΔH (eV)	Gibbs energy of reaction (eV)
CC(C)(C)C1C=C(c2ccc([N+](=O)[O-])cc2)C1 + O -> CC(C)(C)C1CC(O)(c2ccc([N+](=O)[O-])cc2)C1	addition of water to the C=C bond	-0.458	0.062